Calculated forces (±0.2 kcal/mol/Å), one bond to hydrogen stretched or pressed. Atoms in the order of the SMILES, hydrogens last

| molecule | bond | relaxed length (Å) | length (Å) | force on H, away from its neighbour (kcal/mol/Å) | energy above the relaxed shape (kcal/mol) |
| --- | --- | --- | --- | --- | --- |
| FCc1cc([C@@H]2CO2)on1 | C7–H15 | 1.081 | 1.406 | -107.1 | 23.5 |
| CC(=O)C[C@@H](Nc1ccco1)C(=O)O | C10–H24 | 1.073 | 0.943 | 163.8 | 9.4 |
| C=C[C@@H](CC)OC/C=C/CCO | C5–H19 | 1.089 | 1.199 | -61.5 | 3.8 |
| FC/C=C/C=C/c1ccccc1 | C2–H13 | 1.090 | 1.200 | -59.9 | 3.6 |
| C=C/C=C(\C#N)C(=O)c1ccc(F)cc1 | C10–H20 | 1.080 | 1.297 | -98.2 | 13.0 |
| CC(C)(C)[C@@H]1C=C1c1ccc(N)cc1 | C3–H20 | 1.092 | 1.005 | 83.6 | 3.3 |